Computed reaction enthalpies from bond strengths (isolated molecules, 298.15 K, bond dissociation enthalpies in kJ/mol, machine-learned potential, ±2 kJ/mol)

C=CC=NC(=O)OC + C → CC + C=CC=NC(=O)O
Broken: C-O in C=CC=NC(=O)OC 362.6, C-H in C 438.0
Formed: C-C in CC 376.5, O-H in C=CC=NC(=O)O 453.6
ΔH = 800.6 - 830.1 = -29.5 kJ/mol